Calculated bonds broken and formed (isolated molecules, 298.15 K, bond dissociation enthalpies in kJ/mol, ±2 kJ/mol)

CC(=O)OCCCC(=O)O + bromine (BrBr) -> hydrogen bromide (Br) + CC(=O)OCC(Br)CC(=O)O: ΔH -47.4 kJ/mol
  broken: H-C in CC(=O)OCCCC(=O)O 421.4, Br-Br in bromine (BrBr) 192.5
  formed: H-Br in hydrogen bromide (Br) 364.7, C-Br in CC(=O)OCC(Br)CC(=O)O 296.6

CC(=O)OCCCCO + chloromethane (CCl) -> CC(=O)OC(C)CCCO + hydrogen chloride (Cl): ΔH -46.8 kJ/mol
  broken: C-H in CC(=O)OCCCCO 407.6, C-Cl in chloromethane (CCl) 349.7
  formed: C-C in CC(=O)OC(C)CCCO 373.0, H-Cl in hydrogen chloride (Cl) 431.1